Computed conformers (gas phase, atoms numbered as in the SMILES, hydrogens last, from a machine-learned potential, ±0.004 eV)

**BrC[SiH2]Cc1ccccc1**

| conformer | shape | energy above the lowest (eV) |
| --- | --- | --- |
| 1 | Br1-C2-Si3-C4 -63°; C2-Si3-C4-C5 -55°; Si3-C4-C5-C6 95° | 0.000 |
| 2 | Br1-C2-Si3-C4 -178°; C2-Si3-C4-C5 -54°; Si3-C4-C5-C6 -82° | 0.060 |
| 3 | Br1-C2-Si3-C4 60°; C2-Si3-C4-C5 179°; Si3-C4-C5-C6 -89° | 0.062 |
| 4 | Br1-C2-Si3-C4 -180°; C2-Si3-C4-C5 -180°; Si3-C4-C5-C6 -88° | 0.091 |
| 5 | Br1-C2-Si3-C4 -78°; C2-Si3-C4-C5 55°; Si3-C4-C5-C6 -101° | 0.110 |

**C=Cc1cc[nH]c(=O)c1**

| conformer | shape | energy above the lowest (eV) |
| --- | --- | --- |
| 1 | C1-C2-C3-C4 -1° | 0.000 |
| 2 | C1-C2-C3-C4 -153° | 0.057 |

**C=C[C@H](Br)S/C=C/CC**

| conformer | shape | energy above the lowest (eV) |
| --- | --- | --- |
| 1 | C1-C2-C3-Br4 -117°; C2-C3-S5-C6 -174°; C3-S5-C6-C7 -138°; C6-C7-C8-C9 -123° | 0.000 |
| 2 | C1-C2-C3-Br4 -116°; C2-C3-S5-C6 -174°; C3-S5-C6-C7 -138°; C6-C7-C8-C9 -3° | 0.004 |
| 3 | C1-C2-C3-Br4 -124°; C2-C3-S5-C6 -64°; C3-S5-C6-C7 -136°; C6-C7-C8-C9 -3° | 0.016 |
| 4 | C1-C2-C3-Br4 7°; C2-C3-S5-C6 60°; C3-S5-C6-C7 -180°; C6-C7-C8-C9 0° | 0.041 |
| 5 | C1-C2-C3-Br4 7°; C2-C3-S5-C6 60°; C3-S5-C6-C7 -178°; C6-C7-C8-C9 -118° | 0.045 |

**N#C[C@](N)(CCl)c1ccc(F)cc1**

| conformer | shape | energy above the lowest (eV) |
| --- | --- | --- |
| 1 | C2-C3-N4-H14 57°; C2-C3-C5-Cl6 62°; C2-C3-C7-C8 25° | 0.000 |
| 2 | C2-C3-N4-H14 69°; C2-C3-C5-Cl6 -59°; C2-C3-C7-C8 16° | 0.065 |
| 3 | C2-C3-N4-H14 61°; C2-C3-C5-Cl6 -179°; C2-C3-C7-C8 -151° | 0.113 |
| 4 | C2-C3-N4-H14 -59°; C2-C3-C5-Cl6 176°; C2-C3-C7-C8 -77° | 0.163 |
| 5 | C2-C3-N4-H14 -65°; C2-C3-C5-Cl6 65°; C2-C3-C7-C8 -76° | 0.190 |

**CC(C)c1ccc(S(C)(=O)=O)nc1**

| conformer | shape | energy above the lowest (eV) |
| --- | --- | --- |
| 1 | C1-C2-C4-C5 115°; C6-C7-S8-C9 133° | 0.000 |
| 2 | C1-C2-C4-C5 -29°; C6-C7-S8-C9 -133° | 0.002 |
| 3 | C1-C2-C4-C5 -76°; C6-C7-S8-C9 -134° | 0.013 |
| 4 | C1-C2-C4-C5 -62°; C6-C7-S8-C9 -180° | 0.019 |

**O=C(O)N(F)C1CC1**

| conformer | shape | energy above the lowest (eV) |
| --- | --- | --- |
| 1 | O1-C2-O3-H9 -177°; O1-C2-N4-F5 162°; C2-N4-C6-C7 -94° | 0.000 |
| 2 | O1-C2-O3-H9 1°; O1-C2-N4-F5 160°; C2-N4-C6-C7 -157° | 0.003 |
| 3 | O1-C2-O3-H9 -1°; O1-C2-N4-F5 -16°; C2-N4-C6-C7 -93° | 0.036 |
| 4 | O1-C2-O3-H9 1°; O1-C2-N4-F5 163°; C2-N4-C6-C7 165° | 0.125 |
| 5 | O1-C2-O3-H9 -180°; O1-C2-N4-F5 -14°; C2-N4-C6-C7 -96° | 0.193 |